Electron affinities of radicals (calculated, gas phase, 298.15 K, ±0.5 kcal/mol)

radical	anion	electron affinity (kcal/mol)
[NH]C12CCCCC1CC2	[NH-]C12CCCCC1CC2	23.6
[CH2]C(=O)OCC(=O)C=CCOC	[CH2-]C(=O)OCC(=O)C=CCOC	51.0
[CH2]C(=O)Nc1nc(Cl)c[nH]1	[CH2-]C(=O)Nc1nc(Cl)c[nH]1	56.1
O=C[C]1CCN([N+](=O)[O-])C(=O)C1	O=C[C-]1CCN([N+](=O)[O-])C(=O)C1	57.4
O=CC1[CH]C(=O)N([N+](=O)[O-])CC1	O=CC1[CH-]C(=O)N([N+](=O)[O-])CC1	61.8
CC(=O)NC1=NC(Cl)=C[N]1	CC(=O)Nc1nc(Cl)c[n-]1	66.2